**Computed conformers (isolated molecules, atoms numbered as in the SMILES, hydrogens last, from a machine-learned potential, ±0.1 kcal/mol)**

NCC[C@@H](C/C=N/O)n1nnnc1[N+](=O)[O-]:

conformer  shape                                                                                     ΔE (kcal/mol)
1          H17-N1-C2-C3 65°; N1-C2-C3-C4 -62°; C2-C3-C4-C5 178°; C3-C4-C5-C6 -175°; C4-C5-C6-N7 2°   0.00
2          H17-N1-C2-C3 -92°; N1-C2-C3-C4 57°; C2-C3-C4-C5 -76°; C3-C4-C5-C6 -170°; C4-C5-C6-N7 4°   1.93
3          H17-N1-C2-C3 -66°; N1-C2-C3-C4 179°; C2-C3-C4-C5 73°; C3-C4-C5-C6 -174°; C4-C5-C6-N7 3°   1.94
4          H17-N1-C2-C3 -175°; N1-C2-C3-C4 52°; C2-C3-C4-C5 61°; C3-C4-C5-C6 45°; C4-C5-C6-N7 -112°  2.91
5          H17-N1-C2-C3 -175°; N1-C2-C3-C4 54°; C2-C3-C4-C5 158°; C3-C4-C5-C6 61°; C4-C5-C6-N7 116°  3.35

NCC[C@@H](C/C=N\O)n1nnnc1[N+](=O)[O-]:

conformer  shape                                                                                      ΔE (kcal/mol)
1          H17-N1-C2-C3 -76°; N1-C2-C3-C4 -80°; C2-C3-C4-C5 -79°; C3-C4-C5-C6 -180°; C4-C5-C6-N7 74°  0.00
2          H17-N1-C2-C3 -70°; N1-C2-C3-C4 -83°; C2-C3-C4-C5 62°; C3-C4-C5-C6 59°; C4-C5-C6-N7 90°     0.43
3          H17-N1-C2-C3 154°; N1-C2-C3-C4 61°; C2-C3-C4-C5 -81°; C3-C4-C5-C6 177°; C4-C5-C6-N7 70°    0.99
4          H17-N1-C2-C3 -58°; N1-C2-C3-C4 175°; C2-C3-C4-C5 66°; C3-C4-C5-C6 176°; C4-C5-C6-N7 73°    1.29
5          H17-N1-C2-C3 69°; N1-C2-C3-C4 175°; C2-C3-C4-C5 67°; C3-C4-C5-C6 176°; C4-C5-C6-N7 72°     1.49

NCC[C@@H](F)OC1CCCCC1:

conformer  shape                                                                                                                                         ΔE (kcal/mol)
1          H13-N1-C2-C3 -169°; N1-C2-C3-C4 65°; C2-C3-C4-F5 62°; C3-C4-O6-C7 170°; C4-O6-C7-C8 95°; O6 on C7 equatorial                                  0.00
2          H13-N1-C2-C3 68°; N1-C2-C3-C4 78°; C2-C3-C4-F5 179°; C3-C4-O6-C7 168°; C4-O6-C7-C8 156°; O6 on C7 equatorial; hydrogen bond N1-H···O6 2.24 Å  0.11
3          H13-N1-C2-C3 179°; N1-C2-C3-C4 -81°; C2-C3-C4-F5 58°; C3-C4-O6-C7 167°; C4-O6-C7-C8 154°; O6 on C7 equatorial                                 0.65
4          H13-N1-C2-C3 -174°; N1-C2-C3-C4 178°; C2-C3-C4-F5 -60°; C3-C4-O6-C7 169°; C4-O6-C7-C8 155°; O6 on C7 equatorial                               0.85
5          H13-N1-C2-C3 179°; N1-C2-C3-C4 80°; C2-C3-C4-F5 -61°; C3-C4-O6-C7 171°; C4-O6-C7-C8 -143°; O6 on C7 axial                                     0.96